## Conformers (computed, gas phase, atoms numbered as in the SMILES, hydrogens last, ±0.4 kJ/mol)

### CC[C@H]1NCC[C@@H]1[C@@H](N)C#Cc1ccnnc1CN

| conformer | shape | energy above the lowest (kJ/mol) |
| --- | --- | --- |
| 1 | C1-C2-C3-N4 65°; C6-C7-C8-N9 172°; C7-C8-N9-H33 -180°; N16-C17-C18-N19 -98°; C17-C18-N19-H39 65°; hydrogen bond N4-H···N19 2.27 Å | 0.0 |
| 2 | C1-C2-C3-N4 65°; C6-C7-C8-N9 176°; C7-C8-N9-H33 -65°; N16-C17-C18-N19 -97°; C17-C18-N19-H39 -176°; hydrogen bond N4-H···N19 2.29 Å | 2.3 |
| 3 | C1-C2-C3-N4 67°; C6-C7-C8-N9 176°; C7-C8-N9-H33 63°; N16-C17-C18-N19 105°; C17-C18-N19-H39 48°; hydrogen bond N4-H···N19 2.24 Å | 5.9 |
| 4 | C1-C2-C3-N4 62°; C6-C7-C8-N9 59°; C7-C8-N9-H33 68°; N16-C17-C18-N19 -102°; C17-C18-N19-H39 60° | 6.9 |
| 5 | C1-C2-C3-N4 67°; C6-C7-C8-N9 174°; C7-C8-N9-H33 -178°; N16-C17-C18-N19 -6°; C17-C18-N19-H39 54° | 9.2 |

### CC[C@H]1NCC[C@H]2[C@H](N)[C@H]3CCCC[C@H]3[C@H](S(N)(=O)=O)[C@H]21

| conformer | shape | energy above the lowest (kJ/mol) |
| --- | --- | --- |
| 1 | C1-C2-C3-N4 67°; C7-C8-N9-H35 63°; C15-C16-S17-N18 -169°; C16-S17-N18-H48 110° | 0.0 |
| 2 | C1-C2-C3-N4 174°; C7-C8-N9-H35 -70°; C15-C16-S17-N18 164°; C16-S17-N18-H48 -95°; hydrogen bond N18-H···N4 2.04 Å | 3.5 |
| 3 | C1-C2-C3-N4 61°; C7-C8-N9-H35 -65°; C15-C16-S17-N18 78°; C16-S17-N18-H48 122° | 4.4 |
| 4 | C1-C2-C3-N4 72°; C7-C8-N9-H35 -70°; C15-C16-S17-N18 164°; C16-S17-N18-H48 -94°; hydrogen bond N18-H···N4 2.05 Å | 5.7 |
| 5 | C1-C2-C3-N4 72°; C7-C8-N9-H35 171°; C15-C16-S17-N18 163°; C16-S17-N18-H48 28°; hydrogen bond N18-H···N4 2.06 Å | 8.1 |

### CC[C@H]1NCC[C@H]2[C@H](N)[C@H]3CCCC[C@@H]3[C@@H](S(N)(=O)=O)[C@H]21

| conformer | shape | energy above the lowest (kJ/mol) |
| --- | --- | --- |
| 1 | C1-C2-C3-N4 62°; C7-C8-N9-H35 166°; C15-C16-S17-N18 -179°; C16-S17-N18-H48 -51°; hydrogen bond N18-H···N4 1.94 Å | 0.0 |
| 2 | C1-C2-C3-N4 64°; C7-C8-N9-H35 47°; C15-C16-S17-N18 -61°; C16-S17-N18-H48 -112°; hydrogen bond N4-H···O20 2.14 Å | 8.3 |
| 3 | C1-C2-C3-N4 170°; C7-C8-N9-H35 48°; C15-C16-S17-N18 -61°; C16-S17-N18-H48 122°; hydrogen bond N4-H···O19 2.14 Å | 8.8 |
| 4 | C1-C2-C3-N4 173°; C7-C8-N9-H35 170°; C15-C16-S17-N18 -180°; C16-S17-N18-H48 79°; hydrogen bond N18-H···N4 1.93 Å | 17.8 |
| 5 | C1-C2-C3-N4 64°; C7-C8-N9-H35 167°; C15-C16-S17-N18 87°; C16-S17-N18-H48 82°; hydrogen bond N18-H···N4 2.14 Å | 19.5 |